Conformers, calculated (gas phase, atoms numbered as in the SMILES, hydrogens last, ±0.4 kJ/mol)

CN(C)CN(C)C(=O)CS(C)(=O)=O:

conformer	shape	energy above the lowest (kJ/mol)
1	C1-N2-C4-N5 173°; N2-C4-N5-C6 114°; C4-N5-C7-O8 -170°; N5-C7-C9-S10 -99°; C7-C9-S10-C11 -65°	0.0
2	C1-N2-C4-N5 67°; N2-C4-N5-C6 61°; C4-N5-C7-O8 -1°; N5-C7-C9-S10 -99°; C7-C9-S10-C11 -66°	2.3
3	C1-N2-C4-N5 72°; N2-C4-N5-C6 71°; C4-N5-C7-O8 -168°; N5-C7-C9-S10 -96°; C7-C9-S10-C11 -65°	4.5
4	C1-N2-C4-N5 -64°; N2-C4-N5-C6 90°; C4-N5-C7-O8 1°; N5-C7-C9-S10 98°; C7-C9-S10-C11 65°	7.2
5	C1-N2-C4-N5 71°; N2-C4-N5-C6 69°; C4-N5-C7-O8 -1°; N5-C7-C9-S10 90°; C7-C9-S10-C11 63°	8.8

CN(C)CN(C)C(=O)C[N+](=O)[O-]:

conformer	shape	energy above the lowest (kJ/mol)
1	C1-N2-C4-N5 -174°; N2-C4-N5-C6 -114°; C4-N5-C7-O8 171°; N5-C7-C9-N10 98°; C7-C9-N10-O11 -41°	0.0
2	C1-N2-C4-N5 170°; N2-C4-N5-C6 121°; C4-N5-C7-O8 -173°; N5-C7-C9-N10 85°; C7-C9-N10-O11 -169°	1.5
3	C1-N2-C4-N5 66°; N2-C4-N5-C6 -115°; C4-N5-C7-O8 -179°; N5-C7-C9-N10 71°; C7-C9-N10-O11 24°	1.9
4	C1-N2-C4-N5 165°; N2-C4-N5-C6 -71°; C4-N5-C7-O8 -2°; N5-C7-C9-N10 -177°; C7-C9-N10-O11 -91°	5.3
5	C1-N2-C4-N5 -173°; N2-C4-N5-C6 -116°; C4-N5-C7-O8 177°; N5-C7-C9-N10 166°; C7-C9-N10-O11 96°	5.5

CN(C)CN(C)C(=O)Cc1ccc(N)cc1:

conformer	shape	energy above the lowest (kJ/mol)
1	C1-N2-C4-N5 -171°; N2-C4-N5-C6 60°; C4-N5-C7-O8 -5°; N5-C7-C9-C10 -80°; C7-C9-C10-C11 127°	0.0
2	C1-N2-C4-N5 -61°; N2-C4-N5-C6 92°; C4-N5-C7-O8 4°; N5-C7-C9-C10 -77°; C7-C9-C10-C11 -44°	2.2
3	C1-N2-C4-N5 -64°; N2-C4-N5-C6 -89°; C4-N5-C7-O8 -1°; N5-C7-C9-C10 79°; C7-C9-C10-C11 -130°	2.2
4	C1-N2-C4-N5 -63°; N2-C4-N5-C6 88°; C4-N5-C7-O8 2°; N5-C7-C9-C10 82°; C7-C9-C10-C11 44°	3.5
5	C1-N2-C4-N5 64°; N2-C4-N5-C6 88°; C4-N5-C7-O8 1°; N5-C7-C9-C10 83°; C7-C9-C10-C11 45°	3.8

CN(C)CN(C)C(=O)Cc1ccccc1:

conformer	shape	energy above the lowest (kJ/mol)
1	C1-N2-C4-N5 -171°; N2-C4-N5-C6 54°; C4-N5-C7-O8 171°; N5-C7-C9-C10 83°; C7-C9-C10-C11 47°	0.0
2	C1-N2-C4-N5 -67°; N2-C4-N5-C6 -60°; C4-N5-C7-O8 4°; N5-C7-C9-C10 78°; C7-C9-C10-C11 51°	1.1
3	C1-N2-C4-N5 168°; N2-C4-N5-C6 -70°; C4-N5-C7-O8 172°; N5-C7-C9-C10 81°; C7-C9-C10-C11 37°	2.2
4	C1-N2-C4-N5 62°; N2-C4-N5-C6 -91°; C4-N5-C7-O8 -3°; N5-C7-C9-C10 79°; C7-C9-C10-C11 48°	3.0
5	C1-N2-C4-N5 66°; N2-C4-N5-C6 98°; C4-N5-C7-O8 7°; N5-C7-C9-C10 75°; C7-C9-C10-C11 47°	5.5

CN(CB(O)O)C(=O)CC#N:

conformer	shape	energy above the lowest (kJ/mol)
1	C1-N2-C3-B4 109°; N2-C3-B4-O5 57°; C3-B4-O5-H17 2°; C3-B4-O6-H18 -178°; C1-N2-C7-O8 -176°; hydrogen bond O5-H···O8 1.85 Å	0.0
2	C1-N2-C3-B4 -68°; N2-C3-B4-O5 103°; C3-B4-O5-H17 180°; C3-B4-O6-H18 -3°; C1-N2-C7-O8 2°; hydrogen bond O6-H···N11 2.04 Å	9.2
3	C1-N2-C3-B4 102°; N2-C3-B4-O5 -124°; C3-B4-O5-H17 1°; C3-B4-O6-H18 4°; C1-N2-C7-O8 -173°; hydrogen bond O6-H···O8 1.89 Å	15.3
4	C1-N2-C3-B4 -177°; N2-C3-B4-O5 101°; C3-B4-O5-H17 176°; C3-B4-O6-H18 -172°; C1-N2-C7-O8 -179°	17.7
5	C1-N2-C3-B4 80°; N2-C3-B4-O5 -10°; C3-B4-O5-H17 174°; C3-B4-O6-H18 -177°; C1-N2-C7-O8 5°	22.1

CN(CB(O)O)C(=O)CCF:

conformer	shape	energy above the lowest (kJ/mol)
1	C1-N2-C3-B4 112°; N2-C3-B4-O5 -124°; C3-B4-O5-H17 -178°; C3-B4-O6-H18 1°; C1-N2-C7-O8 -179°; hydrogen bond O6-H···O8 1.82 Å	0.0
2	C1-N2-C3-B4 101°; N2-C3-B4-O5 -124°; C3-B4-O5-H17 1°; C3-B4-O6-H18 3°; C1-N2-C7-O8 -174°; hydrogen bond O6-H···O8 1.88 Å	22.5
3	C1-N2-C3-B4 -82°; N2-C3-B4-O5 -11°; C3-B4-O5-H17 1°; C3-B4-O6-H18 -1°; C1-N2-C7-O8 4°	26.5
4	C1-N2-C3-B4 -80°; N2-C3-B4-O5 171°; C3-B4-O5-H17 178°; C3-B4-O6-H18 -179°; C1-N2-C7-O8 -7°	29.7